## Conformers of COC(=O)C(O)(O)Cc1ccc(C#N)cc1, calculated (isolated molecules, atoms numbered as in the SMILES, hydrogens last, machine-learned potential, ±0.004 eV)

conformer: shape, relative energy (eV)
1: C1-O2-C3-O4 0°; O2-C3-C5-O6 172°; C3-C5-O6-H20 8°; C3-C5-O7-H21 -86°; C3-C5-C8-C9 53°; hydrogen bond O6-H···O4 2.00 Å, 0.000
2: C1-O2-C3-O4 -2°; O2-C3-C5-O6 164°; C3-C5-O6-H20 29°; C3-C5-O7-H21 -170°; C3-C5-C8-C9 -177°; hydrogen bond O6-H···O4 2.12 Å, 0.026
3: C1-O2-C3-O4 -2°; O2-C3-C5-O6 -76°; C3-C5-O6-H20 -174°; C3-C5-O7-H21 -55°; C3-C5-C8-C9 171°, 0.062
4: C1-O2-C3-O4 -1°; O2-C3-C5-O6 -91°; C3-C5-O6-H20 173°; C3-C5-O7-H21 -42°; C3-C5-C8-C9 -63°, 0.079